# Enthalpies of homolysis, calculated (gas phase, 298.15 K, ±2 kJ/mol)

## COC(=O)C(C)CCC(C)C

{"bond": "C-O", "radicals_formed": "[CH3] (methyl radical) + CC(C)CCC(C)C([O])=O", "enthalpy_of_homolysis_kj_per_mol": 366}
{"bond": "C-O", "radicals_formed": "C[O] (methoxy radical) + CC(C)CCC(C)[C]=O", "enthalpy_of_homolysis_kj_per_mol": 420}
{"bond": "C-C", "radicals_formed": "CO[C]=O + C[CH]CCC(C)C", "enthalpy_of_homolysis_kj_per_mol": 387}
{"bond": "C-C", "radicals_formed": "COC(=O)[CH]CCC(C)C + [CH3] (methyl radical)", "enthalpy_of_homolysis_kj_per_mol": 348}
{"bond": "C-C", "radicals_formed": "C[CH]C(=O)OC + [CH2]CC(C)C", "enthalpy_of_homolysis_kj_per_mol": 343}
{"bond": "C-C", "radicals_formed": "[CH2]C(C)C(=O)OC + [CH2]C(C)C", "enthalpy_of_homolysis_kj_per_mol": 375}
{"bond": "C-C", "radicals_formed": "[CH2]CC(C)C(=O)OC + C[CH]C (isopropyl radical)", "enthalpy_of_homolysis_kj_per_mol": 366}
{"bond": "C-C", "radicals_formed": "C[CH]CCC(C)C(=O)OC + [CH3] (methyl radical)", "enthalpy_of_homolysis_kj_per_mol": 369}
{"bond": "C-H", "radicals_formed": "[CH2]OC(=O)C(C)CCC(C)C + [H] (hydrogen atom)", "enthalpy_of_homolysis_kj_per_mol": 416}
{"bond": "C-H", "radicals_formed": "COC(=O)[C](C)CCC(C)C + [H] (hydrogen atom)", "enthalpy_of_homolysis_kj_per_mol": 377}
{"bond": "C-H", "radicals_formed": "[CH2]C(CCC(C)C)C(=O)OC + [H] (hydrogen atom)", "enthalpy_of_homolysis_kj_per_mol": 427}
{"bond": "C-H", "radicals_formed": "COC(=O)C(C)[CH]CC(C)C + [H] (hydrogen atom)", "enthalpy_of_homolysis_kj_per_mol": 416}
{"bond": "C-H", "radicals_formed": "COC(=O)C(C)C[CH]C(C)C + [H] (hydrogen atom)", "enthalpy_of_homolysis_kj_per_mol": 415}
{"bond": "C-H", "radicals_formed": "COC(=O)C(C)CC[C](C)C + [H] (hydrogen atom)", "enthalpy_of_homolysis_kj_per_mol": 407}
{"bond": "C-H", "radicals_formed": "[CH2]C(C)CCC(C)C(=O)OC + [H] (hydrogen atom)", "enthalpy_of_homolysis_kj_per_mol": 426}

## COC(=O)C(C)CCCl

{"bond": "C-O", "radicals_formed": "[CH3] (methyl radical) + CC(CCCl)C([O])=O", "enthalpy_of_homolysis_kj_per_mol": 370}
{"bond": "C-O", "radicals_formed": "C[O] (methoxy radical) + CC([C]=O)CCCl", "enthalpy_of_homolysis_kj_per_mol": 422}
{"bond": "C-C", "radicals_formed": "CO[C]=O + C[CH]CCCl", "enthalpy_of_homolysis_kj_per_mol": 389}
{"bond": "C-C", "radicals_formed": "COC(=O)[CH]CCCl + [CH3] (methyl radical)", "enthalpy_of_homolysis_kj_per_mol": 352}
{"bond": "C-C", "radicals_formed": "C[CH]C(=O)OC + [CH2]CCl", "enthalpy_of_homolysis_kj_per_mol": 346}
{"bond": "C-C", "radicals_formed": "[CH2]C(C)C(=O)OC + [CH2]Cl", "enthalpy_of_homolysis_kj_per_mol": 376}
{"bond": "C-Cl", "radicals_formed": "[CH2]CC(C)C(=O)OC + [Cl] (chlorine atom)", "enthalpy_of_homolysis_kj_per_mol": 359}
{"bond": "C-H", "radicals_formed": "[CH2]OC(=O)C(C)CCCl + [H] (hydrogen atom)", "enthalpy_of_homolysis_kj_per_mol": 416}
{"bond": "C-H", "radicals_formed": "COC(=O)[C](C)CCCl + [H] (hydrogen atom)", "enthalpy_of_homolysis_kj_per_mol": 385}
{"bond": "C-H", "radicals_formed": "[CH2]C(CCCl)C(=O)OC + [H] (hydrogen atom)", "enthalpy_of_homolysis_kj_per_mol": 428}
{"bond": "C-H", "radicals_formed": "COC(=O)C(C)[CH]CCl + [H] (hydrogen atom)", "enthalpy_of_homolysis_kj_per_mol": 420}
{"bond": "C-H", "radicals_formed": "COC(=O)C(C)C[CH]Cl + [H] (hydrogen atom)", "enthalpy_of_homolysis_kj_per_mol": 409}